## Computed proton affinities of OB(O)N1CCCO1 (gas phase, 298.15 K, ±1.9 kJ/mol)

ion formed: atom; proton affinity (kJ/mol)
OB(O)[NH+]1CCCO1: N; 894.8
OB(O)N1CCC[OH+]1: O; 813.9
OB([OH2+])N1CCCO1: O; 796.8